## Reaction energies (computed, gas phase, 298.15 K, from a machine-learned potential, ±0.7 kcal/mol)

reaction: reaction enthalpy (kcal/mol), ΔG (kcal/mol)
- BrC1COCCSC1 + ClCl ⇌ ClC1COCC(Br)CS1 + Cl: -31.3, -30.1
- BrC1COCCSC1 ⇌ C1=CSCCOC1 + Br: 14.1, 3.5
- BrC1COCCSC1 + ClCl ⇌ ClC1CSCC(Br)CO1 + Cl: -37.3, -36.2
- BrC1COCCSC1 ⇌ C1=COCCSC1 + Br: 13.1, 2.4
- NCCC(N)=C=O + C ⇌ CC(N)=C=O + CCN: 3.7, 1.7
- NCCC(N)=C=O + ClCl ⇌ NC(=C=O)CC(N)Cl + Cl: -36.2, -35.0
- NCCC(N)=C=O + C ⇌ CCCN + NC=C=O: 6.0, 4.2
- NCCC(N)=C=O + ClCl ⇌ NCC(Cl)C(N)=C=O + Cl: -31.1, -30.3
- CC(C(N)=O)C(=O)NC[N+](=O)[O-] + C ⇌ CC(C)C(N)=O + O=CNC[N+](=O)[O-]: 12.1, 8.3
- CC(C(N)=O)C(=O)NC[N+](=O)[O-] + O ⇌ CC(C(N)=O)C(=O)O + NC[N+](=O)[O-]: 6.7, 4.4
- CC(C(N)=O)C(=O)NC[N+](=O)[O-] + ClCl ⇌ CC(C(N)=O)C(=O)NC(Cl)[N+](=O)[O-] + Cl: -23.1, -22.5
- CC(C(N)=O)C(=O)NC[N+](=O)[O-] + C ⇌ CC(N)=O + CCC(=O)NC[N+](=O)[O-]: 5.7, 0.9
- COc1ccc(CC(N)(C#N)C(F)(F)F)cc1 + ClCl ⇌ COc1ccc(CC(N)(C#N)C(F)(F)F)c(Cl)c1 + Cl: -28.1, -27.3
- COc1ccc(CC(N)(C#N)C(F)(F)F)cc1 + O ⇌ COc1ccc(CC(N)(C(N)=O)C(F)(F)F)cc1: -22.0, -10.1
- COc1ccc(CC(N)(C#N)C(F)(F)F)cc1 + C ⇌ CC(N)(C#N)C(F)(F)F + COc1ccc(C)cc1: 4.3, 0.7
- COc1ccc(CC(N)(C#N)C(F)(F)F)cc1 + ClCl ⇌ COc1ccc(C(Cl)C(N)(C#N)C(F)(F)F)cc1 + Cl: -24.1, -23.2
- CC(=S)c1ccc([N+](=O)[O-])cc1 + ClCl ⇌ CC(=S)c1ccc([N+](=O)[O-])c(Cl)c1 + Cl: -22.1, -21.5
- CC(=S)c1ccc([N+](=O)[O-])cc1 + C ⇌ CC=S + Cc1ccc([N+](=O)[O-])cc1: 7.3, 4.1
- CC(=S)c1ccc([N+](=O)[O-])cc1 + O[N+](=O)[O-] ⇌ CC(=S)c1ccc([N+](=O)[O-])cc1[N+](=O)[O-] + O: -22.1, -20.9
- CC(=S)c1ccc([N+](=O)[O-])cc1 + ClCl ⇌ O=[N+]([O-])c1ccc(C(=S)CCl)cc1 + Cl: -24.8, -24.2
- OCNc1csnn1 + ClCl ⇌ OC(Cl)Nc1csnn1 + Cl: -32.2, -31.3
- OCNc1csnn1 ⇌ O=CNc1csnn1 + [H][H]: 4.3, -4.3
- OCNc1csnn1 + O[N+](=O)[O-] ⇌ O=[N+]([O-])c1snnc1NCO + O: -25.1, -23.7
- OCNc1csnn1 + ClCl ⇌ OCNc1nnsc1Cl + Cl: -24.0, -23.6
- CC(=O)NC1CCCC(C)N1 + C ⇌ CC + CC1CCCC(NC=O)N1: 8.8, 8.6
- CC(=O)NC1CCCC(C)N1 + O ⇌ CC(=O)O + CC1CCCC(N)N1: 4.6, 3.6
- CC(=O)NC1CCCC(C)N1 + ClCl ⇌ CC(=O)NC1NC(C)CCC1Cl + Cl: -31.1, -30.2
- CC(=O)NC1CCCC(C)N1 + ClCl ⇌ CC(=O)NC1CC(Cl)CC(C)N1 + Cl: -30.3, -29.3
- CCc1ncc(C(N)=O)cn1 + O[N+](=O)[O-] ⇌ CCc1ncc(C(N)=O)c([N+](=O)[O-])n1 + O: -24.7, -23.1
- CCc1ncc(C(N)=O)cn1 + ClCl ⇌ CC(Cl)c1ncc(C(N)=O)cn1 + Cl: -28.4, -27.5
- CCc1ncc(C(N)=O)cn1 + O ⇌ CCc1ncc(C(=O)O)cn1 + N: 0.1, 0.3
- CCc1ncc(C(N)=O)cn1 + C ⇌ CCc1ncc(C)cn1 + NC=O: 6.8, 3.8